Relaxed molecules: calculated positions (Å); atoms in the order of the SMILES, hydrogens last

C#C[C@@H](C=C)N/C=C\N:

| atom | x (Å) | y (Å) | z (Å) |
| --- | --- | --- | --- |
| C1 | -0.265 | 2.886 | -0.551 |
| C2 | 0.055 | 1.756 | -0.827 |
| C3 | 0.398 | 0.361 | -1.150 |
| C4 | 1.826 | 0.015 | -0.815 |
| C5 | 2.736 | 0.863 | -0.345 |
| N6 | -0.499 | -0.612 | -0.528 |
| C7 | -0.546 | -0.585 | 0.885 |
| C8 | -1.472 | -1.273 | 1.558 |
| N9 | -2.480 | -2.007 | 0.902 |
| H10 | -0.551 | 3.880 | -0.311 |
| H11 | 0.277 | 0.234 | -2.229 |
| H12 | 2.074 | -1.024 | -0.993 |
| H13 | 2.494 | 1.899 | -0.154 |
| H14 | 3.745 | 0.533 | -0.143 |
| H15 | -1.431 | -0.528 | -0.915 |
| H16 | 0.212 | -0.014 | 1.397 |
| H17 | -1.513 | -1.231 | 2.635 |
| H18 | -2.931 | -2.677 | 1.503 |
| H19 | -2.130 | -2.477 | 0.078 |

[SiH3]Cc1cccc(Oc2ccccc2)c1:

| atom | x (Å) | y (Å) | z (Å) |
| --- | --- | --- | --- |
| Si1 | 3.538 | -0.647 | 0.127 |
| C2 | 2.597 | 0.149 | 1.545 |
| C3 | 1.548 | 1.089 | 1.021 |
| C4 | 1.830 | 2.439 | 0.819 |
| C5 | 0.859 | 3.286 | 0.295 |
| C6 | -0.395 | 2.801 | -0.049 |
| C7 | -0.671 | 1.453 | 0.145 |
| O8 | -1.945 | 1.041 | -0.163 |
| C9 | -2.147 | -0.284 | -0.481 |
| C10 | -3.172 | -0.952 | 0.174 |
| C11 | -3.455 | -2.271 | -0.168 |
| C12 | -2.712 | -2.916 | -1.150 |
| C13 | -1.689 | -2.232 | -1.800 |
| C14 | -1.404 | -0.913 | -1.474 |
| C15 | 0.286 | 0.599 | 0.681 |
| H16 | 4.541 | -1.606 | 0.634 |
| H17 | 2.584 | -1.363 | -0.745 |
| H18 | 4.221 | 0.395 | -0.665 |
| H19 | 3.302 | 0.678 | 2.189 |
| H20 | 2.140 | -0.640 | 2.145 |
| H21 | 2.807 | 2.827 | 1.078 |
| H22 | 1.083 | 4.333 | 0.148 |
| H23 | -1.159 | 3.443 | -0.460 |
| H24 | -3.735 | -0.433 | 0.936 |
| H25 | -4.253 | -2.793 | 0.340 |
| H26 | -2.931 | -3.941 | -1.410 |
| H27 | -1.112 | -2.724 | -2.571 |
| H28 | -0.613 | -0.373 | -1.975 |
| H29 | 0.053 | -0.446 | 0.833 |

O=C[C@@H]1C(=O)N[C@@H]1C(F)F:

| atom | x (Å) | y (Å) | z (Å) |
| --- | --- | --- | --- |
| O1 | 0.669 | 2.380 | 0.063 |
| C2 | 0.335 | 1.633 | 0.949 |
| C3 | -0.587 | 0.467 | 0.742 |
| C4 | -0.213 | -0.892 | 1.378 |
| O5 | 0.126 | -1.260 | 2.464 |
| N6 | -0.437 | -1.532 | 0.184 |
| C7 | -0.606 | -0.308 | -0.599 |
| C8 | 0.547 | -0.053 | -1.543 |
| F9 | 1.725 | -0.190 | -0.889 |
| F10 | 0.516 | -1.015 | -2.508 |
| H11 | 0.668 | 1.784 | 1.988 |
| H12 | -1.585 | 0.767 | 1.067 |
| H13 | -0.137 | -2.445 | -0.118 |
| H14 | -1.537 | -0.262 | -1.161 |
| H15 | 0.520 | 0.924 | -2.017 |

C#CC/C=C\S[C@@H](Br)C=C:

| atom | x (Å) | y (Å) | z (Å) |
| --- | --- | --- | --- |
| C1 | -2.174 | -4.003 | -0.603 |
| C2 | -1.250 | -3.263 | -0.827 |
| C3 | -0.122 | -2.365 | -1.074 |
| C4 | 0.620 | -2.034 | 0.190 |
| C5 | 1.080 | -0.825 | 0.518 |
| S6 | 0.959 | 0.575 | -0.530 |
| C7 | 0.663 | 1.864 | 0.685 |
| Br8 | 2.179 | 2.083 | 1.934 |
| C9 | 0.438 | 3.153 | -0.020 |
| C10 | -0.677 | 3.865 | 0.126 |
| H11 | -2.992 | -4.653 | -0.414 |
| H12 | 0.557 | -2.842 | -1.786 |
| H13 | -0.478 | -1.447 | -1.543 |
| H14 | 0.800 | -2.852 | 0.877 |
| H15 | 1.624 | -0.665 | 1.440 |
| H16 | -0.173 | 1.597 | 1.324 |
| H17 | 1.236 | 3.485 | -0.673 |
| H18 | -0.819 | 4.792 | -0.407 |
| H19 | -1.471 | 3.537 | 0.783 |

C[C@@H](Cc1ccccc1)c1ccccc1:

| atom | x (Å) | y (Å) | z (Å) |
| --- | --- | --- | --- |
| C1 | 1.408 | 0.633 | 2.758 |
| C2 | 1.007 | 0.498 | 1.293 |
| C3 | 1.372 | -0.904 | 0.767 |
| C4 | 1.126 | -1.051 | -0.708 |
| C5 | 2.068 | -0.590 | -1.628 |
| C6 | 1.828 | -0.664 | -2.995 |
| C7 | 0.636 | -1.204 | -3.464 |
| C8 | -0.310 | -1.668 | -2.557 |
| C9 | -0.066 | -1.589 | -1.191 |
| C10 | -0.454 | 0.795 | 1.055 |
| C11 | -1.452 | 0.175 | 1.810 |
| C12 | -2.796 | 0.416 | 1.550 |
| C13 | -3.166 | 1.284 | 0.528 |
| C14 | -2.183 | 1.904 | -0.233 |
| C15 | -0.839 | 1.659 | 0.032 |
| H16 | 2.481 | 0.478 | 2.874 |
| H17 | 1.158 | 1.621 | 3.143 |
| H18 | 0.899 | -0.108 | 3.376 |
| H19 | 1.583 | 1.221 | 0.710 |
| H20 | 2.426 | -1.090 | 0.985 |
| H21 | 0.790 | -1.648 | 1.318 |
| H22 | 3.000 | -0.171 | -1.268 |
| H23 | 2.572 | -0.306 | -3.693 |
| H24 | 0.447 | -1.267 | -4.527 |
| H25 | -1.240 | -2.090 | -2.913 |
| H26 | -0.811 | -1.941 | -0.489 |
| H27 | -1.181 | -0.506 | 2.606 |
| H28 | -3.555 | -0.072 | 2.146 |
| H29 | -4.211 | 1.473 | 0.326 |
| H30 | -2.458 | 2.577 | -1.033 |
| H31 | -0.076 | 2.135 | -0.572 |

O=[N+]([O-])[C@@H]1O[C@@H]1S:

| atom | x (Å) | y (Å) | z (Å) |
| --- | --- | --- | --- |
| O1 | 0.557 | -1.914 | 1.294 |
| N2 | 0.470 | -0.715 | 1.086 |
| O3 | 0.201 | 0.144 | 1.906 |
| C4 | 0.694 | -0.317 | -0.326 |
| O5 | 0.883 | 1.038 | -0.574 |
| C6 | -0.344 | 0.449 | -1.021 |
| S7 | -1.895 | 0.992 | -0.369 |
| H8 | 1.339 | -1.040 | -0.805 |
| H9 | -0.409 | 0.310 | -2.094 |
| H10 | -1.496 | 1.052 | 0.907 |